Reaction enthalpies from bond strengths, calculated (gas phase, 298.15 K, bond dissociation enthalpies in kJ/mol, ±1.7 kJ/mol):

O=CCC(=O)O + chloromethane, CCl → CC(=O)CC(=O)O + hydrogen chloride, Cl
Broken: C-H in O=CCC(=O)O 377.2, C-Cl in chloromethane, CCl 349.7
Formed: C-C in CC(=O)CC(=O)O 359.8, H-Cl in hydrogen chloride, Cl 431.1
ΔH = 726.9 - 790.9 = -64.0 kJ/mol

O=CCF + hydrogen chloride, Cl → O=CCl + fluoromethane, CF
Broken: C-C in O=CCF 343.6, Cl-H in hydrogen chloride, Cl 431.1
Formed: C-Cl in O=CCl 347.1, C-H in fluoromethane, CF 422.7
ΔH = 774.7 - 769.8 = 4.9 kJ/mol

O=Cc1ccncc1 + bromine, BrBr → O=CBr + Brc1ccncc1
Broken: C-C in O=Cc1ccncc1 403.5, Br-Br in bromine, BrBr 192.5
Formed: C-Br in O=CBr 283.1, C-Br in Brc1ccncc1 339.1
ΔH = 596.0 - 622.2 = -26.2 kJ/mol

C#CC=S + hydrogen chloride, Cl → S=CCl + acetylene, C#C
Broken: C-C in C#CC=S 497.3, Cl-H in hydrogen chloride, Cl 431.1
Formed: C-Cl in S=CCl 332.5, C-H in acetylene, C#C 557.2
ΔH = 928.4 - 889.7 = 38.7 kJ/mol

C=CC=S + methane, C → C=C(C)C=S + hydrogen, [H][H]
Broken: C-H in C=CC=S 396.0, C-H in methane, C 438.0
Formed: C-C in C=C(C)C=S 363.0, H-H in hydrogen, [H][H] 435.4
ΔH = 834.0 - 798.4 = 35.6 kJ/mol

C=CCC=S + hydrogen sulfide, S → C=CS + CC=S
Broken: C-C in C=CCC=S 336.0, S-H in hydrogen sulfide, S 380.5
Formed: C-S in C=CS 360.7, C-H in CC=S 345.0
ΔH = 716.5 - 705.7 = 10.8 kJ/mol